# Calculated bond dissociation enthalpy by substituent (gas phase, 298.15 K, ±0.5 kcal/mol)

| substituent | molecule | product | bond dissociation enthalpy (kcal/mol) |
| --- | --- | --- | --- |
| fluoro | C[Si](C)(C)CN(C=O)CF | C[Si](C)(C)CN([C]=O)CF + [H] | 94.8 |
| trifluoromethyl | C[Si](C)(C)CN(C=O)CC(F)(F)F | C[Si](C)(C)CN([C]=O)CC(F)(F)F + [H] | 95.0 |
| H | CN(C=O)C[Si](C)(C)C | CN([C]=O)C[Si](C)(C)C + [H] | 94.3 |
| methoxy | COCN(C=O)C[Si](C)(C)C | COCN([C]=O)C[Si](C)(C)C + [H] | 94.3 |
| 2-oxopropyl | CC(=O)CCN(C=O)C[Si](C)(C)C | CC(=O)CCN([C]=O)C[Si](C)(C)C + [H] | 94.6 |
| 4-methoxyphenyl | COc1ccc(CN(C=O)C[Si](C)(C)C)cc1 | COc1ccc(CN([C]=O)C[Si](C)(C)C)cc1 + [H] | 94.3 |